Electron affinities of radicals (computed, isolated molecules, 298.15 K, from a machine-learned potential, ±0.5 kcal/mol)

| radical | anion | electron affinity (kcal/mol) |
| --- | --- | --- |
| O=C1OC(Cl)C[C]1O | O=C1OC(Cl)C[C-]1O | 39.4 |
| [O]C1CC(Cl)OC1=O | O=C1OC(Cl)CC1[O-] | 68.9 |
| O=C1OC(F)C[C]1CO | O=C1OC(F)C[C-]1CO | 53.6 |
| [O]CC1CC(F)OC1=O | O=C1OC(F)CC1C[O-] | 59.5 |